Conformers (calculated, isolated molecules, atoms numbered as in the SMILES, hydrogens last, ±0.004 eV)

CC(C)(C)[C@@]12NCSC[C@@H]1CCC[C@@H]2C(N)=O

conformer: shape | relative energy (eV)
1: C1-C2-C5-N6 -71°; C13-C14-C15-N16 -75°; C14-C15-N16-H40 -174°; hydrogen bond N16-H···N6 2.08 Å | 0.000
2: C1-C2-C5-N6 161°; C13-C14-C15-N16 106°; C14-C15-N16-H40 16°; hydrogen bond N6-H···O17 2.04 Å | 0.017
3: C1-C2-C5-N6 64°; C13-C14-C15-N16 93°; C14-C15-N16-H40 -170°; hydrogen bond N6-H···O17 1.92 Å | 0.031
4: C1-C2-C5-N6 -173°; C13-C14-C15-N16 102°; C14-C15-N16-H40 -179°; hydrogen bond N6-H···O17 1.93 Å | 0.100

CC(C)(C)[C@@]12NCSC[C@@H]1CCC[C@H]2C(N)=O

1: C1-C2-C5-N6 46°; C13-C14-C15-N16 -155°; C14-C15-N16-H40 -29°; hydrogen bond N16-H···N6 2.15 Å | 0.000
2: C1-C2-C5-N6 27°; C13-C14-C15-N16 -165°; C14-C15-N16-H40 -30°; hydrogen bond N16-H···N6 2.09 Å | 0.107
3: C1-C2-C5-N6 50°; C13-C14-C15-N16 17°; C14-C15-N16-H40 -174°; hydrogen bond N6-H···O17 2.16 Å | 0.135
4: C1-C2-C5-N6 -166°; C13-C14-C15-N16 -171°; C14-C15-N16-H40 -174°; hydrogen bond N16-H···N6 2.10 Å | 0.195